Geometry and vibrations, computed (isolated molecules, Å, at the energy minimum)

**CC(=O)N[C@@]1([C@@H](O)c2ccccc2)CN[C@@H]2C[C@H](C)S[C@@H]21, C16H22N2O2S**

Vibrational wavenumbers, cm⁻¹: 31, 56, 58, 68, 76, 84, 94, 117, 139, 177, 204, 234, 240, 258, 263, 289, 301, 315, 327, 361, 374, 390, 412, 444, 472, 508, 520, 554, 593, 623, 627, 634, 635, 657, 704, 712, 727, 730, 753, 797, 815, 848, 860, 864, 877, 919, 934, 942, 952, 990, 996, 1005, 1006, 1018, 1026, 1041, 1049, 1054, 1061, 1064, 1094, 1103, 1108, 1129, 1161, 1169, 1172, 1195, 1202, 1222, 1230, 1239, 1252, 1270, 1288, 1296, 1312, 1321, 1342, 1350, 1352, 1364, 1374, 1379, 1383, 1409, 1412, 1445, 1478, 1484, 1485, 1496, 1498, 1503, 1503, 1526, 1533, 1561, 1632, 1653, 1715, 3019, 3028, 3033, 3039, 3056, 3061, 3067, 3087, 3088, 3109, 3121, 3131, 3135, 3159, 3162, 3179, 3189, 3200, 3206, 3566, 3576, 3610
Zero-point energy: 229.2 kcal/mol
Entropy at 298.15 K (vibrations below 60 cm^-1 counted as 60): 601.5 J/(mol K)
Rotational constants (GHz): 0.496, 0.214, 0.187

43
CC(=O)N[C@@]1([C@@H](O)c2ccccc2)CN[C@@H]2C[C@H](C)S[C@@H]21
H 0.7335 1.3170 1.2002
C 0.2803 -0.8882 2.9121
H 3.6758 -2.0347 -1.1391
H -3.9628 2.7982 0.1625
H -0.8082 -0.4696 -2.2755
C -0.1220 -0.0801 -0.2427
H 3.5545 -0.3902 -1.7820
C 0.2077 -1.6251 1.7306
H 1.2100 -0.6623 4.8322
H -3.7407 2.2802 -2.2433
C -0.4399 1.6694 -1.8799
C 1.6703 -1.4122 -1.4063
C -0.0626 1.2738 0.4570
H -1.0205 1.4435 0.9578
H 1.8892 0.4178 -0.5898
S -2.7424 0.4231 -1.1648
H 3.2029 -1.7941 -2.8187
C -2.8662 2.1931 -1.5986
H 0.9585 -3.3403 0.6860
H 2.5485 -3.9681 2.4646
C -0.9533 0.2715 -1.4942
H -1.3726 3.5590 -2.4047
H -1.6140 -0.7343 1.1048
H -3.2050 4.1301 -0.7149
C 1.1722 -1.2403 3.9194
N 0.2016 2.1891 -0.6533
H -0.0754 3.1378 -0.4503
C -3.0734 3.0961 -0.3898
H 2.6894 -2.6277 4.5406
C 1.9202 -3.0971 2.5897
H -1.7746 2.2012 -3.4498
H 0.3222 1.5832 -2.6578
C 1.0285 -2.7415 1.5832
C 2.0000 -2.3455 3.7574
H -2.2288 3.0571 0.2957
O -1.2435 -2.2524 -0.1377
H -0.3790 -0.0403 3.0540
N 1.2534 -0.3580 -0.6772
C 3.1200 -1.3867 -1.8155
C -0.7419 -1.1912 0.6334
H -0.5572 -2.4871 -0.7861
C -1.6062 2.4912 -2.4116
O 0.9512 -2.3654 -1.6977

**C=CO[C@@H](C#N)/C=C\N(C)C, C8H12N2O**

Vibrational wavenumbers, cm⁻¹: 44, 60, 75, 127, 139, 152, 208, 212, 238, 254, 291, 322, 384, 424, 508, 526, 576, 638, 708, 711, 734, 832, 845, 946, 968, 986, 991, 1015, 1056, 1092, 1130, 1145, 1172, 1215, 1269, 1310, 1316, 1353, 1368, 1420, 1450, 1453, 1465, 1492, 1493, 1512, 1520, 1541, 1676, 1700, 2290, 2990, 2997, 3079, 3085, 3091, 3136, 3143, 3165, 3180, 3210, 3212, 3273
Zero-point energy: 120.0 kcal/mol
Entropy at 298.15 K (vibrations below 60 cm^-1 counted as 60): 458.9 J/(mol K)
Rotational constants (GHz): 1.807, 0.659, 0.540

23
C=CO[C@@H](C#N)/C=C\N(C)C
N 0.1126 -1.8268 -0.7027
H -0.2295 0.6684 0.9695
N -2.5992 2.6970 1.2267
H 1.6605 3.1533 -0.6987
H 1.3446 -0.2148 -0.2224
H 1.8780 3.5306 1.6729
H 2.0783 -1.8092 -0.0694
H 0.9445 -1.2580 1.1667
H -1.7290 -1.7617 -1.5719
H -2.4063 0.3864 -1.1367
C 1.1652 -1.2393 0.0935
C 1.1024 2.8699 1.3211
C -0.7873 1.1181 0.1478
H -0.6651 -3.6309 -1.3959
C 1.0001 2.6715 0.0071
O 0.1176 1.8755 -0.6579
C -1.4726 0.0860 -0.6862
C -1.0518 -1.1639 -0.9737
H 0.4384 2.4398 2.0537
C 0.0641 -3.2736 -0.6728
C -1.7961 2.0143 0.7519
H -0.2104 -3.6574 0.3156
H 1.0410 -3.6752 -0.9381

**CC/C=C\[C@@H]1C[C@H]1c1ccc(C#N)cc1, C14H15N**

Vibrational wavenumbers, cm⁻¹: 6, 23, 34, 67, 75, 142, 148, 187, 203, 249, 289, 314, 340, 408, 413, 438, 497, 534, 552, 562, 592, 654, 676, 744, 759, 799, 808, 845, 855, 857, 893, 915, 943, 978, 979, 993, 993, 1040, 1041, 1070, 1086, 1098, 1104, 1116, 1127, 1195, 1199, 1211, 1220, 1247, 1284, 1300, 1308, 1317, 1333, 1347, 1409, 1414, 1434, 1465, 1496, 1500, 1506, 1515, 1550, 1605, 1659, 1714, 2279, 3035, 3038, 3087, 3116, 3120, 3128, 3142, 3145, 3152, 3182, 3184, 3191, 3209, 3210, 3234
Zero-point energy: 157.4 kcal/mol
Entropy at 298.15 K (vibrations below 60 cm^-1 counted as 60): 507.2 J/(mol K)
Rotational constants (GHz): 1.314, 0.236, 0.214

30
CC/C=C\[C@@H]1C[C@H]1c1ccc(C#N)cc1
C 1.0389 -5.1225 -1.6766
C 1.6123 0.7652 1.3059
H -0.5026 0.3977 0.8190
H -3.4056 3.9397 1.4259
C -2.5321 2.2930 0.3172
C 1.4817 0.3628 -0.1293
C 2.0482 -3.3812 -0.2811
C -1.2186 2.9747 0.0893
C -3.2625 2.8645 1.5315
H 2.0049 0.9838 -0.8466
C 0.3240 1.0467 0.5674
H 1.5902 -0.0158 2.0516
C 0.3610 -2.7779 -1.9062
N 0.9491 -6.2330 -1.9936
C 0.0003 2.4373 0.2042
H -4.2420 2.4047 1.6546
C 1.1517 -3.7476 -1.2845
H -1.2766 4.0254 -0.1748
H 2.6561 -4.1365 0.1951
H -2.6863 2.6939 2.4399
H -3.1559 2.4279 -0.5696
H -0.1453 -0.6995 -1.9898
C 2.1501 -2.0488 0.0955
H -2.3964 1.2191 0.4406
C 1.3666 -1.0703 -0.5148
H -0.3331 -3.0711 -2.6801
C 0.4722 -1.4523 -1.5184
H 0.8592 3.0740 0.0145
H 2.8466 -1.7630 0.8715
H 2.2439 1.6089 1.5420

**O=C1N[C@@H](C(F)F)[C@@H]1[C@H]1CO1, C6H7F2NO2**

Vibrational wavenumbers, cm⁻¹: 65, 71, 84, 124, 173, 188, 309, 367, 395, 409, 436, 547, 576, 591, 732, 777, 804, 900, 909, 968, 1018, 1055, 1083, 1102, 1118, 1121, 1168, 1180, 1181, 1184, 1221, 1260, 1284, 1322, 1360, 1385, 1394, 1436, 1465, 1532, 1864, 3086, 3089, 3102, 3125, 3138, 3230, 3623
Zero-point energy: 83.7 kcal/mol
Entropy at 298.15 K (vibrations below 60 cm^-1 counted as 60): 418.5 J/(mol K)
Rotational constants (GHz): 1.898, 0.750, 0.607

18
O=C1N[C@@H](C(F)F)[C@@H]1[C@H]1CO1
F 3.4432 -0.0507 -0.1266
N 0.8453 -0.3146 -1.4998
H -0.1719 1.5819 0.2700
C 1.1077 -0.2080 -0.0683
F 2.3939 0.8013 1.5954
H 1.2604 -0.9158 -2.1925
H 2.3238 1.5889 -0.2374
C -2.5828 -0.5028 0.5613
C 2.3222 0.6153 0.2526
O -1.5483 -1.4912 0.6829
O -1.3071 0.3102 -2.2369
C -0.2592 0.5133 0.0716
H -1.0680 0.0436 2.0555
H -2.8788 -0.2829 -0.4552
C -1.2370 -0.1353 0.9992
H 1.1535 -1.1619 0.4573
C -0.4284 0.1923 -1.4294
H -3.3683 -0.5835 1.3003

**C=CCCCCOP(=O)(O)O, C6H13O4P**

Vibrational wavenumbers, cm⁻¹: 15, 25, 46, 72, 100, 130, 155, 195, 243, 248, 254, 341, 371, 392, 420, 451, 474, 484, 547, 656, 746, 823, 848, 897, 926, 933, 937, 954, 1014, 1021, 1033, 1053, 1058, 1066, 1099, 1118, 1182, 1228, 1245, 1293, 1317, 1329, 1331, 1351, 1362, 1417, 1429, 1460, 1482, 1490, 1504, 1523, 1695, 3024, 3028, 3040, 3046, 3074, 3080, 3098, 3112, 3132, 3144, 3233, 3856, 3861
Zero-point energy: 123.7 kcal/mol
Entropy at 298.15 K (vibrations below 60 cm^-1 counted as 60): 486.5 J/(mol K)
Rotational constants (GHz): 2.734, 0.329, 0.321

24
C=CCCCCOP(=O)(O)O
H 1.0095 -0.0982 1.6371
O 3.7034 2.2140 -0.5538
H 4.3982 1.8772 -1.1250
C -3.1484 -0.8774 -0.2124
C -1.0284 0.4772 -0.1220
O 4.2788 0.1148 0.8020
H 3.5072 2.0340 2.4131
H -3.1724 -2.2868 -1.7768
C -3.4811 -2.0410 -0.7689
C -2.3285 0.1854 -0.8737
H -4.0722 -2.7728 -0.2375
P 3.2735 1.1268 0.5055
H -2.9133 1.1063 -0.9312
O 2.8148 1.9919 1.7486
O 1.9067 0.6355 -0.0768
H 1.8623 -1.2988 0.6441
H -0.5451 -1.5725 0.3440
H -1.2615 0.7512 0.9112
H -0.5345 1.3387 -0.5714
C -0.0725 -0.7065 -0.1241
H 0.1664 -0.9914 -1.1512
C 1.2115 -0.4265 0.6157
H -3.4738 -0.6670 0.8024
H -2.1006 -0.1142 -1.8992

**FC/C=C(\Cl)C1CC1, C6H8ClF**

Vibrational wavenumbers, cm⁻¹: 37, 69, 115, 167, 212, 287, 403, 413, 490, 588, 680, 790, 814, 853, 878, 945, 997, 1029, 1057, 1064, 1087, 1131, 1146, 1162, 1203, 1228, 1262, 1297, 1408, 1414, 1473, 1514, 1515, 1721, 3059, 3129, 3152, 3157, 3167, 3186, 3240, 3253
Zero-point energy: 79.8 kcal/mol
Entropy at 298.15 K (vibrations below 60 cm^-1 counted as 60): 388.7 J/(mol K)
Rotational constants (GHz): 2.189, 1.103, 0.792

16
FC/C=C(\Cl)C1CC1
C 0.0665 1.2898 -1.8040
H -0.7349 2.8506 -0.4341
H -0.3099 0.4069 -2.2979
Cl 2.0817 -1.1592 -0.3930
H 0.4711 -2.8518 0.9043
C 0.6838 -0.2621 0.1405
C -0.6993 1.7871 -0.6109
H 1.4647 1.7297 -0.1594
C -0.1504 -2.1999 1.5128
F -1.4392 -2.7222 1.5308
H 0.2133 -2.2112 2.5408
H 0.5512 2.0092 -2.4449
H -1.0279 -0.2025 1.2998
C -0.1987 -0.8153 0.9708
H -1.5935 1.2480 -0.3393
C 0.6216 1.1029 -0.4165